Computed conformers (gas phase, atoms numbered as in the SMILES, hydrogens last, ±0.4 kJ/mol)

CN(C)CC(=O)Nc1cccc(CN)c1

conformer,shape,ΔE (kJ/mol)
1,C1-N2-C4-C5 159°; N2-C4-C5-O6 159°; C4-C5-N7-C8 -178°; C5-N7-C8-C9 5°; C11-C12-C13-N14 -143°; hydrogen bond N7-H···N2 2.13 Å,0.0
2,C1-N2-C4-C5 161°; N2-C4-C5-O6 156°; C4-C5-N7-C8 -180°; C5-N7-C8-C9 -177°; C11-C12-C13-N14 101°; hydrogen bond N7-H···N2 2.14 Å,0.0
3,C1-N2-C4-C5 -77°; N2-C4-C5-O6 157°; C4-C5-N7-C8 -178°; C5-N7-C8-C9 179°; C11-C12-C13-N14 36°; hydrogen bond N7-H···N2 2.14 Å,0.9
4,C1-N2-C4-C5 -77°; N2-C4-C5-O6 158°; C4-C5-N7-C8 -177°; C5-N7-C8-C9 176°; C11-C12-C13-N14 110°; hydrogen bond N7-H···N2 2.14 Å,4.7

CN(C)CC(=O)Nc1cccc([N+](=O)[O-])c1

conformer,shape,ΔE (kJ/mol)
1,C1-N2-C4-C5 160°; N2-C4-C5-O6 158°; C4-C5-N7-C8 -179°; C5-N7-C8-C9 1°; C11-C12-N13-O14 0°; hydrogen bond N7-H···N2 2.12 Å,0.0
2,C1-N2-C4-C5 -160°; N2-C4-C5-O6 -158°; C4-C5-N7-C8 179°; C5-N7-C8-C9 178°; C11-C12-N13-O14 -2°; hydrogen bond N7-H···N2 2.13 Å,3.6
3,C1-N2-C4-C5 68°; N2-C4-C5-O6 -8°; C4-C5-N7-C8 179°; C5-N7-C8-C9 0°; C11-C12-N13-O14 179°,23.4
4,C1-N2-C4-C5 65°; N2-C4-C5-O6 -76°; C4-C5-N7-C8 -176°; C5-N7-C8-C9 -5°; C11-C12-N13-O14 179°,24.1

CN(C)c1cccc(NC(=O)CBr)c1

conformer,shape,ΔE (kJ/mol)
1,C1-N2-C4-C5 -164°; C7-C8-N9-C10 -180°; C8-N9-C10-O11 0°; N9-C10-C12-Br13 3°,0.0
2,C1-N2-C4-C5 -164°; C7-C8-N9-C10 0°; C8-N9-C10-O11 0°; N9-C10-C12-Br13 0°,3.7

CN(C)c1cccc(NC(=O)CCN)c1

conformer,shape,ΔE (kJ/mol)
1,C1-N2-C4-C5 18°; C7-C8-N9-C10 -178°; C8-N9-C10-O11 0°; N9-C10-C12-C13 38°; C10-C12-C13-N14 -71°; hydrogen bond N9-H···N14 1.99 Å,0.0
2,C1-N2-C4-C5 162°; C7-C8-N9-C10 -3°; C8-N9-C10-O11 -1°; N9-C10-C12-C13 -39°; C10-C12-C13-N14 72°; hydrogen bond N9-H···N14 2.00 Å,4.2
3,C1-N2-C4-C5 179°; C7-C8-N9-C10 4°; C8-N9-C10-O11 -1°; N9-C10-C12-C13 38°; C10-C12-C13-N14 -71°; hydrogen bond N9-H···N14 1.99 Å,5.3
4,C1-N2-C4-C5 -18°; C7-C8-N9-C10 177°; C8-N9-C10-O11 3°; N9-C10-C12-C13 -172°; C10-C12-C13-N14 66°,6.9
5,C1-N2-C4-C5 165°; C7-C8-N9-C10 -178°; C8-N9-C10-O11 -1°; N9-C10-C12-C13 -179°; C10-C12-C13-N14 -180°,17.6

CN(C)c1cccc(NC(=O)CF)c1

conformer,shape,ΔE (kJ/mol)
1,C1-N2-C4-C5 164°; C7-C8-N9-C10 -179°; C8-N9-C10-O11 0°; N9-C10-C12-F13 0°,0.0
2,C1-N2-C4-C5 -19°; C7-C8-N9-C10 2°; C8-N9-C10-O11 0°; N9-C10-C12-F13 0°,3.8
3,C1-N2-C4-C5 -16°; C7-C8-N9-C10 -179°; C8-N9-C10-O11 -2°; N9-C10-C12-F13 172°,23.3

CN(C)c1cccc(NC(=O)CO)c1

conformer,shape,ΔE (kJ/mol)
1,C1-N2-C4-C5 17°; C7-C8-N9-C10 -178°; C8-N9-C10-O11 0°; N9-C10-C12-O13 -178°; C10-C12-O13-H27 -1°; hydrogen bond O13-H···O11 1.98 Å,0.0
2,C1-N2-C4-C5 -163°; C7-C8-N9-C10 179°; C8-N9-C10-O11 0°; N9-C10-C12-O13 -2°; C10-C12-O13-H27 176°; hydrogen bond N9-H···O13 2.03 Å,1.5
3,C1-N2-C4-C5 -18°; C7-C8-N9-C10 4°; C8-N9-C10-O11 1°; N9-C10-C12-O13 -179°; C10-C12-O13-H27 -1°; hydrogen bond O13-H···O11 1.98 Å,4.1
4,C1-N2-C4-C5 162°; C7-C8-N9-C10 -1°; C8-N9-C10-O11 -1°; N9-C10-C12-O13 1°; C10-C12-O13-H27 -178°; hydrogen bond N9-H···O13 2.03 Å,5.5